# Bond strengths of C=CCC(CN)CCC, calculated (gas phase, 298.15 K, ±0.5 kcal/mol)

bond: radicals formed, bond dissociation enthalpy (kcal/mol)
- C-H: [CH]=CCC(CN)CCC + [H], 110.8
- C-H: C=[C]CC(CN)CCC + [H], 107.3
- C-H: [CH2]CCC(CN)CC=C + [H], 101.0
- C-C: [CH]=C + [CH2]C(CN)CCC, 99.6
- N-H: C=CCC(C[NH])CCC + [H], 98.9
- C-H: C=CCC([CH]CC)CN + [H], 98.4
- C-H: C=CCC(CN)C[CH]C + [H], 98.1
- C-H: C=CC[C](CN)CCC + [H], 96.8
- C-H: C=CCC([CH]N)CCC + [H], 91.7
- C-C: [CH2]CC(CN)CC=C + [CH3], 88.8
- C-C: [CH2]C(CN)CC=C + [CH2]C, 87.3
- C-C: C=CC[CH]CN + [CH2]CC, 87.3
- C-H: C=C[CH]C(CN)CCC + [H], 85.1
- C-N: [CH2]C(CC=C)CCC + [NH2], 85.0
- C-C: C=CC[CH]CCC + [CH2]N, 80.3
- C-C: [CH2]C=C + CCC[CH]CN, 72.9